**Conformers (calculated, gas phase, atoms numbered as in the SMILES, hydrogens last, ±0.4 kJ/mol)**

CC(=O)CN(C)c1ccc(Cc2nnsc2C(C)=O)cc1

| conformer | shape | relative energy (kJ/mol) |
| --- | --- | --- |
| 1 | C1-C2-C4-N5 24°; C2-C4-N5-C6 -127°; C4-N5-C7-C8 165°; C9-C10-C11-C12 109°; C10-C11-C12-N13 92° | 0.0 |
| 2 | C1-C2-C4-N5 168°; C2-C4-N5-C6 79°; C4-N5-C7-C8 -18°; C9-C10-C11-C12 113°; C10-C11-C12-N13 99° | 0.7 |
| 3 | C1-C2-C4-N5 167°; C2-C4-N5-C6 79°; C4-N5-C7-C8 -17°; C9-C10-C11-C12 -68°; C10-C11-C12-N13 94° | 1.7 |
| 4 | C1-C2-C4-N5 31°; C2-C4-N5-C6 -156°; C4-N5-C7-C8 -175°; C9-C10-C11-C12 111°; C10-C11-C12-N13 93° | 2.6 |
| 5 | C1-C2-C4-N5 -26°; C2-C4-N5-C6 125°; C4-N5-C7-C8 14°; C9-C10-C11-C12 -42°; C10-C11-C12-N13 99° | 3.6 |

CC(=O)c1cccc(S(=O)(=O)NCC(C)C)c1

| conformer | shape | relative energy (kJ/mol) |
| --- | --- | --- |
| 1 | C1-C2-C4-C5 -179°; C7-C8-S9-O10 159°; C8-S9-N12-C13 -61°; S9-N12-C13-C14 -161°; N12-C13-C14-C15 -173° | 0.0 |
| 2 | C1-C2-C4-C5 178°; C7-C8-S9-O10 -26°; C8-S9-N12-C13 -63°; S9-N12-C13-C14 -160°; N12-C13-C14-C15 -173° | 0.4 |
| 3 | C1-C2-C4-C5 -176°; C7-C8-S9-O10 160°; C8-S9-N12-C13 63°; S9-N12-C13-C14 154°; N12-C13-C14-C15 61° | 1.7 |
| 4 | C1-C2-C4-C5 -179°; C7-C8-S9-O10 36°; C8-S9-N12-C13 -85°; S9-N12-C13-C14 151°; N12-C13-C14-C15 -64° | 2.9 |
| 5 | C1-C2-C4-C5 -176°; C7-C8-S9-O10 143°; C8-S9-N12-C13 87°; S9-N12-C13-C14 84°; N12-C13-C14-C15 -176° | 3.4 |

C#CC(F)(F)c1nc(Cl)cnc1Oc1nc2c(C)ccnc2[nH]1

| conformer | shape | relative energy (kJ/mol) |
| --- | --- | --- |
| 1 | C2-C3-C6-N7 -6°; N11-C12-O13-C14 80°; C12-O13-C14-N15 3° | 0.0 |
| 2 | C2-C3-C6-N7 -69°; N11-C12-O13-C14 116°; C12-O13-C14-N15 -10° | 0.2 |
| 3 | C2-C3-C6-N7 111°; N11-C12-O13-C14 78°; C12-O13-C14-N15 4° | 1.3 |
| 4 | C2-C3-C6-N7 0°; N11-C12-O13-C14 0°; C12-O13-C14-N15 180°; hydrogen bond N23-H···N11 2.08 Å | 4.7 |